Calculated positions (Å), molecules relaxed and distorted. Atoms in the order of the SMILES, hydrogens last

## C=C[C@@H](N/C=C/[N+](=O)[O-])C(=O)OC

51.7 kcal/mol higher:
Positions:
C1 -0.528 1.905 -1.141
C2 0.361 0.912 -0.998
C3 0.254 -0.002 0.262
N4 0.187 -1.347 -0.223
C5 -0.955 -1.848 -0.614
C6 -2.064 -1.264 -1.007
N7 -3.290 -2.027 -1.422
O8 -4.313 -1.431 -1.684
O9 -3.047 -3.234 -1.560
C10 1.438 0.218 0.975
O11 2.405 -0.604 0.981
O12 1.520 1.328 1.667
C13 2.694 1.574 2.331
H14 -1.255 2.223 -0.418
H15 -0.439 2.644 -2.018
H16 0.965 0.662 -1.693
H17 -0.573 0.261 0.826
H18 1.070 -1.931 -0.019
H19 -0.860 -3.030 -0.718
H20 -2.278 -0.253 -0.777
H21 3.616 1.609 1.771
H22 2.759 0.963 3.298
H23 2.551 2.711 2.751

Relaxed:
Positions:
C1 -0.523 2.000 -1.182
C2 0.284 0.956 -1.031
C3 0.239 0.037 0.166
N4 0.163 -1.351 -0.207
C5 -0.953 -1.931 -0.687
C6 -2.121 -1.308 -0.943
N7 -3.219 -2.080 -1.436
O8 -4.259 -1.465 -1.656
O9 -3.083 -3.288 -1.614
C10 1.503 0.204 0.996
O11 2.378 -0.622 1.059
O12 1.517 1.376 1.619
C13 2.703 1.631 2.388
H14 -1.270 2.245 -0.438
H15 -0.459 2.636 -2.051
H16 1.024 0.704 -1.781
H17 -0.614 0.310 0.794
H18 0.974 -1.910 -0.003
H19 -0.893 -2.994 -0.877
H20 -2.340 -0.262 -0.845
H21 3.574 1.633 1.738
H22 2.824 0.869 3.153
H23 2.552 2.607 2.833

## COCCC#CCC(C)=O

32.1 kcal/mol higher:
Positions:
C1 -2.515 -0.624 1.440
O2 -1.574 -0.968 0.449
C3 -2.019 -0.598 -0.835
C4 -0.947 -0.977 -1.841
C5 0.300 -0.258 -1.591
C6 1.303 0.353 -1.322
C7 2.480 1.088 -0.869
C8 2.423 1.427 0.621
C9 1.912 0.358 1.546
O10 2.880 2.721 1.091
H11 -3.465 -1.143 1.280
H12 -2.100 -0.924 2.399
H13 -2.701 0.454 1.449
H14 -2.954 -1.118 -1.074
H15 -2.208 0.481 -0.872
H16 -1.312 -0.758 -2.846
H17 -0.772 -2.051 -1.783
H18 2.615 2.018 -1.416
H19 3.377 0.480 -1.023
H20 0.864 0.150 1.326
H21 2.032 0.680 2.576
H22 2.453 -0.573 1.373

Relaxed:
Positions:
C1 -2.515 -0.624 1.440
O2 -1.574 -0.968 0.449
C3 -2.019 -0.598 -0.835
C4 -0.947 -0.977 -1.841
C5 0.300 -0.258 -1.591
C6 1.303 0.353 -1.322
C7 2.480 1.088 -0.869
C8 2.423 1.427 0.621
C9 1.912 0.358 1.546
O10 2.804 2.505 1.012
H11 -3.465 -1.143 1.280
H12 -2.100 -0.924 2.399
H13 -2.701 0.454 1.449
H14 -2.954 -1.118 -1.074
H15 -2.208 0.481 -0.872
H16 -1.312 -0.758 -2.846
H17 -0.772 -2.051 -1.783
H18 2.615 2.018 -1.416
H19 3.377 0.480 -1.023
H20 0.864 0.150 1.326
H21 2.032 0.680 2.576
H22 2.453 -0.573 1.373

## CSc1ncccc1C1CC1

Relaxed:
Positions:
C1 0.848 -0.402 3.335
S2 1.288 -0.566 1.601
C3 -0.093 0.226 0.847
N4 -1.079 0.657 1.625
C5 -2.123 1.252 1.034
C6 -2.223 1.432 -0.333
C7 -1.177 0.979 -1.135
C8 -0.081 0.361 -0.557
C9 1.081 -0.125 -1.344
C10 0.900 -0.676 -2.728
C11 1.250 -1.600 -1.597
H12 1.662 -0.864 3.889
H13 0.757 0.645 3.608
H14 -0.086 -0.913 3.542
H15 -2.908 1.591 1.697
H16 -3.087 1.918 -0.761
H17 -1.207 1.112 -2.208
H18 2.002 0.416 -1.159
H19 1.660 -0.454 -3.461
H20 -0.105 -0.732 -3.119
H21 2.248 -2.005 -1.550
H22 0.472 -2.251 -1.226

39.5 kcal/mol higher:
Positions:
C1 0.851 -0.389 3.315
S2 1.197 -0.575 1.558
C3 -0.132 0.239 0.826
N4 -1.056 0.692 1.595
C5 -2.176 1.241 1.035
C6 -2.179 1.469 -0.290
C7 -1.155 0.951 -1.014
C8 -0.033 0.301 -0.494
C9 1.015 -0.092 -1.382
C10 0.849 -0.729 -2.758
C11 1.279 -1.571 -1.500
H12 1.691 -0.791 3.825
H13 0.731 0.632 3.664
H14 -0.117 -0.915 3.569
H15 -2.915 1.566 1.744
H16 -3.140 1.966 -0.781
H17 -1.264 1.087 -2.259
H18 1.976 0.410 -1.165
H19 1.707 -0.502 -3.406
H20 -0.136 -0.662 -3.179
H21 2.290 -1.973 -1.578
H22 0.453 -2.264 -1.231

## CC(C)CC(=S)OCP(C)C

Relaxed:
Positions:
C1 -1.516 -2.835 -1.783
C2 -0.937 -2.201 -0.527
C3 -1.864 -1.124 0.017
C4 0.458 -1.637 -0.836
C5 1.124 -1.078 0.388
S6 1.778 -1.995 1.569
O7 1.063 0.255 0.388
C8 1.595 0.965 1.520
P9 1.202 2.759 1.427
C10 1.771 3.117 -0.280
C11 -0.607 2.651 1.143
H12 -1.629 -2.090 -2.573
H13 -0.872 -3.631 -2.159
H14 -2.499 -3.261 -1.583
H15 -0.808 -2.974 0.235
H16 -2.850 -1.537 0.230
H17 -1.479 -0.684 0.937
H18 -1.987 -0.321 -0.714
H19 1.086 -2.432 -1.233
H20 0.371 -0.847 -1.585
H21 2.675 0.814 1.559
H22 1.175 0.544 2.435
H23 2.857 3.048 -0.323
H24 1.491 4.137 -0.538
H25 1.340 2.431 -1.008
H26 -0.850 2.001 0.304
H27 -0.995 3.651 0.950
H28 -1.094 2.273 2.042

167.2 kcal/mol higher:
Positions:
C1 -1.527 -2.809 -1.824
C2 -1.047 -2.359 -0.514
C3 -1.857 -0.964 0.036
C4 0.402 -1.764 -0.884
C5 1.178 -1.101 0.420
S6 2.012 -1.969 1.578
O7 0.939 0.352 0.476
C8 1.465 0.907 1.452
P9 1.161 2.707 1.428
C10 1.863 2.994 -0.252
C11 -0.660 2.565 1.218
H12 -1.374 -2.051 -2.750
H13 -0.708 -3.548 -2.145
H14 -2.365 -3.401 -1.734
H15 -0.813 -2.960 0.140
H16 -2.853 -1.717 0.300
H17 -1.558 -0.642 0.817
H18 -2.002 -0.314 -0.690
H19 0.993 -2.494 -1.194
H20 0.309 -0.804 -1.614
H21 2.770 0.729 1.626
H22 1.193 0.403 2.413
H23 2.959 2.969 -0.254
H24 1.530 3.920 -0.633
H25 1.375 2.368 -1.007
H26 -0.902 1.798 0.333
H27 -1.056 3.527 0.841
H28 -1.103 2.234 1.960

## N#CC[C@@H](C#N)N=O

9.7 kcal/mol higher:
Positions:
N1 1.183 -2.698 -0.266
C2 0.861 -1.670 0.152
C3 0.406 -0.381 0.666
C4 -0.592 0.275 -0.282
C5 -1.230 1.438 0.325
N6 -1.702 2.369 0.821
N7 0.128 0.756 -1.605
O8 1.211 0.582 -1.652
H9 -0.071 -0.536 1.632
H10 1.263 0.273 0.812
H11 -1.363 -0.424 -0.607

Relaxed:
Positions:
N1 1.183 -2.698 -0.266
C2 0.861 -1.670 0.152
C3 0.406 -0.381 0.666
C4 -0.592 0.275 -0.282
C5 -1.230 1.438 0.325
N6 -1.702 2.369 0.821
N7 0.034 0.771 -1.602
O8 1.211 0.582 -1.652
H9 -0.071 -0.536 1.632
H10 1.263 0.273 0.812
H11 -1.363 -0.424 -0.607

## OC[C@@H]1C[C@@H]1c1ccc(Cl)cc1

Relaxed:
Positions:
O1 1.926 1.013 1.612
C2 1.832 -0.382 1.366
C3 0.555 -0.971 1.894
C4 -0.039 -2.161 1.198
C5 -0.718 -0.826 1.083
C6 -0.731 -0.028 -0.173
C7 -0.367 -0.548 -1.413
C8 -0.368 0.245 -2.557
C9 -0.745 1.576 -2.460
Cl10 -0.745 2.570 -3.877
C11 -1.127 2.120 -1.241
C12 -1.116 1.316 -0.109
H13 1.244 1.441 1.089
H14 2.687 -0.831 1.870
H15 1.928 -0.595 0.298
H16 0.436 -0.910 2.966
H17 -0.522 -2.922 1.790
H18 0.495 -2.534 0.335
H19 -1.613 -0.710 1.680
H20 -0.086 -1.588 -1.499
H21 -0.083 -0.166 -3.514
H22 -1.425 3.157 -1.184
H23 -1.415 1.736 0.842

3.8 kcal/mol higher:
Positions:
O1 1.926 1.013 1.612
C2 1.832 -0.382 1.366
C3 0.555 -0.971 1.894
C4 -0.039 -2.161 1.198
C5 -0.718 -0.826 1.083
C6 -0.731 -0.028 -0.173
C7 -0.367 -0.548 -1.413
C8 -0.368 0.245 -2.557
C9 -0.745 1.576 -2.460
Cl10 -0.745 2.570 -3.877
C11 -1.127 2.120 -1.241
C12 -1.116 1.316 -0.109
H13 1.244 1.441 1.089
H14 2.687 -0.831 1.870
H15 1.928 -0.595 0.298
H16 0.436 -0.910 2.966
H17 -0.522 -2.922 1.790
H18 0.548 -2.572 0.250
H19 -1.613 -0.710 1.680
H20 -0.086 -1.588 -1.499
H21 -0.083 -0.166 -3.514
H22 -1.425 3.157 -1.184
H23 -1.415 1.736 0.842

## C#CC[C@@H](N)C#N

Relaxed:
Positions:
C1 1.286 0.719 2.025
C2 0.289 0.358 1.456
C3 -0.892 -0.077 0.714
C4 -0.582 -0.309 -0.769
N5 -0.111 0.925 -1.371
C6 0.360 -1.442 -0.924
N7 1.107 -2.313 -1.076
H8 2.159 1.029 2.546
H9 -1.286 -0.994 1.153
H10 -1.663 0.690 0.769
H11 -1.510 -0.598 -1.262
H12 0.103 0.787 -2.348
H13 0.742 1.223 -0.912

27.4 kcal/mol higher:
Positions:
C1 1.223 0.783 2.025
C2 0.334 0.368 1.431
C3 -0.887 -0.167 0.669
C4 -0.540 -0.278 -0.810
N5 -0.176 0.921 -1.395
C6 0.339 -1.371 -0.865
N7 1.094 -2.294 -1.085
H8 2.149 0.998 2.549
H9 -1.326 -0.985 1.097
H10 -1.684 0.684 0.801
H11 -1.510 -0.583 -1.237
H12 0.061 0.808 -2.392
H13 0.774 1.243 -0.930